Bond strengths of O=C(O)CNCBr (calculated, gas phase, 298.15 K, some bonds left out, from a machine-learned potential, ±0.019 eV)

| bond | radicals formed | bond dissociation enthalpy (eV) |
| --- | --- | --- |
| C-Br | [CH2]NCC(=O)O + bromine atom, [Br] | 2.966 |
| C-H | O=C(O)[CH]NCBr + hydrogen atom, [H] | 3.587 |
| C-N | [CH2]C(=O)O + [NH]CBr | 3.618 |
| C-C | O=[C]O + [CH2]NCBr | 3.737 |
| C-N | [NH]CC(=O)O + [CH2]Br | 3.808 |
| C-H | O=C(O)CN[CH]Br + hydrogen atom, [H] | 4.204 |
| N-H | O=C(O)C[N]CBr + hydrogen atom, [H] | 4.405 |
| C-O | O=[C]CNCBr + hydroxyl radical, [OH] | 4.794 |